Geometry, calculated (gas phase, Å, at the energy minimum)

**CC(C)(C)[C@H]1O[C@H]1[C@H]1CO1, C8H14O2**

Rotational constants (GHz): 2.473, 0.831, 0.750

24
CC(C)(C)[C@H]1O[C@H]1[C@H]1CO1 C8H14O2
C -0.111 -2.725 -1.569
C -0.230 0.998 0.492
H 1.033 1.923 1.993
C 0.954 0.570 -0.351
H 0.596 3.003 0.664
H -1.674 0.574 -1.073
H -0.598 2.600 1.901
H -2.201 1.794 0.092
H -1.241 -0.884 0.903
C -1.343 1.419 -0.467
H -1.472 0.362 2.122
H 0.413 -2.253 0.515
H 1.903 -0.819 -1.742
H 0.068 -0.496 2.035
C -0.743 -0.078 1.440
C 0.653 -2.054 -0.518
H 1.296 1.380 -0.995
H -0.922 -3.388 -1.299
H -0.180 -2.261 -2.546
O 2.041 -0.130 0.260
C 1.339 -0.768 -0.814
C 0.230 2.205 1.312
H -1.007 2.210 -1.139
O 1.194 -3.182 -1.215

**CC(C)(C)[C@H]1O[C@@H]1[C@H]1CO1, C8H14O2**

Rotational constants (GHz): 2.793, 0.713, 0.670

24
CC(C)(C)[C@H]1O[C@@H]1[C@H]1CO1 C8H14O2
C 0.463 -0.432 0.222
H 0.177 0.596 -2.269
C 2.282 1.204 0.411
H -1.690 -0.006 0.430
H 0.390 2.997 -0.153
C -1.414 -2.164 0.416
O -2.356 -2.381 -0.636
H -0.657 -2.934 0.522
H 3.005 0.418 0.187
O 0.020 -0.536 1.582
H 1.486 1.779 -2.169
C -2.804 -2.495 0.719
C 1.121 0.830 -1.776
H 1.107 -1.259 -0.074
H 1.845 0.057 -2.040
C -0.925 -0.768 0.531
H -3.472 -1.709 1.045
C 0.940 0.919 -0.262
H -3.055 -3.500 1.031
H -0.297 2.012 1.143
H 2.163 1.260 1.493
H 2.691 2.151 0.058
C -0.050 2.028 0.082
H -0.970 1.933 -0.495

**O=S(=O)(N[C@H]1CCCO1)C1CCCCC1, C10H19NO3S**

Rotational constants (GHz): 0.860, 0.371, 0.297

34
O=S(=O)(N[C@H]1CCCO1)C1CCCCC1 C10H19NO3S
H -1.471 -2.473 1.806
H -4.377 -0.098 1.339
C -3.466 -0.654 1.116
H -3.768 -1.676 0.866
C -0.554 -0.791 0.841
H -0.937 -0.284 -1.219
C 2.986 2.324 -1.781
H -0.239 0.227 1.086
H 1.099 3.350 -1.302
H -2.523 1.012 0.139
H 3.320 2.691 -2.749
H -2.321 0.339 2.639
C 3.242 0.838 -1.578
C -1.451 -0.773 -0.390
H 4.255 0.590 -1.272
H 2.648 0.496 0.499
H -1.666 -1.803 -0.684
S 0.968 -1.666 0.532
H 0.972 2.086 -2.541
C 2.226 0.459 -0.504
H -0.593 -1.415 2.905
C -1.255 -1.428 2.041
H -3.397 -0.044 -0.958
C 1.477 2.380 -1.615
C -2.751 -0.035 -0.079
H 1.341 -1.092 -1.594
O 1.184 1.442 -0.579
N 1.736 -0.880 -0.688
O 1.791 -1.515 1.690
H 3.470 2.909 -0.998
O 0.650 -2.956 0.007
C -2.555 -0.686 2.337
H 3.020 0.286 -2.493
H -3.061 -1.158 3.180

**CNc1c([N+](=O)[O-])cc(O)c(N(C)C[N+](=O)[O-])c1C, C10H14N4O5**

Rotational constants (GHz): 0.652, 0.237, 0.202

33
CNc1c([N+](=O)[O-])cc(O)c(N(C)C[N+](=O)[O-])c1C C10H14N4O5
N -0.519 1.367 -1.344
C 1.168 1.318 0.416
C -0.571 -0.390 0.341
O 0.934 0.683 -4.515
H -0.350 -0.322 -2.527
H -1.832 2.892 -1.876
O 2.802 -0.578 3.582
C -0.540 -3.353 1.234
N -0.686 -2.132 2.023
H -2.428 -0.077 -0.659
C -0.421 0.760 -2.586
C -0.059 -0.987 1.514
H -0.163 3.450 -1.666
H -1.061 -4.157 1.748
C -1.849 -0.906 -0.257
H -1.217 1.050 -3.270
C 1.643 0.780 1.593
H -1.138 3.025 -0.256
C 1.033 -0.349 2.126
C 0.043 0.745 -0.199
H -1.679 -1.612 -1.073
O 1.794 2.403 -0.102
H 2.507 1.206 2.076
N 0.858 1.145 -3.396
C -0.922 2.764 -1.289
N 1.636 -0.861 3.357
H 1.700 2.373 -1.066
H 0.506 -3.642 1.096
O 0.943 -1.540 4.115
H -0.395 -2.286 2.976
H -0.993 -3.236 0.253
O 1.686 1.884 -2.879
H -2.428 -1.417 0.509